**Geometry, computed (isolated molecules, Å, at the energy minimum)**

CSN1CCC(S(C)(=O)=O)CC1, C7H15NO2S2:

27
CSN1CCC(S(C)(=O)=O)CC1
H -0.4085 -1.6501 -1.7963
H -1.1964 -2.4344 0.4445
H 0.3961 2.1763 -0.0090
C 1.1983 2.3305 -2.7735
H -2.1295 -1.0491 -0.1304
H -0.1715 -2.8770 3.1875
S 1.2508 0.5987 -2.4215
C -0.5067 -2.0026 3.7394
N -0.7434 -0.6635 1.4315
S -1.7089 -1.0747 2.7816
H 1.9094 2.4772 -3.5833
C -0.6682 0.7797 1.2135
H 0.3404 -1.3743 4.0009
H -0.9082 0.7468 -1.5720
C 0.0239 0.3636 -1.1451
H -1.6448 1.1867 0.9078
H 0.1981 2.6025 -3.0989
H 1.3554 0.7745 0.4821
H 0.8577 -1.5288 -0.5683
O 2.5428 0.3001 -1.8717
O 0.7945 -0.0936 -3.5932
C 0.3699 1.0964 0.1444
C -1.1353 -1.3730 0.2125
C -0.1093 -1.1346 -0.8848
H -1.0183 -2.3234 4.6463
H -0.3949 1.2509 2.1551
H 1.5067 2.8952 -1.8991

Rotational constants (GHz): 1.971, 0.323, 0.313

CSN1CCC(S)CC1, C6H13NS2:

22
CSN1CCC(S)CC1
C -0.1076 -0.7089 1.0208
H 0.9558 -0.5248 1.2396
C -0.2190 -1.7675 -0.0683
H 1.1179 2.6797 1.5549
C -0.2957 0.0682 -1.7586
H 0.3889 2.9176 3.1479
S 0.2779 -2.4827 -2.7094
H 0.1647 0.4725 -2.6600
C 0.5742 2.1895 2.3594
H -1.3532 -0.1058 -1.9710
H -1.0578 -2.5709 -2.7401
H -0.7077 1.9917 -0.8618
C -0.1802 1.0715 -0.6187
N -0.7721 0.5198 0.5965
H -1.2729 -2.0148 -0.2160
H -0.5839 -1.0492 1.9384
H 0.2976 -2.6761 0.2405
H 0.8807 1.3211 -0.4608
C 0.3597 -1.2519 -1.3783
S -1.0641 1.6396 1.8255
H 1.1618 1.3721 2.7713
H 1.4350 -1.0907 -1.2519

Rotational constants (GHz): 3.425, 0.529, 0.503

ClN1CCC(Cc2ccccc2)CC1, C12H16ClN:

30
ClN1CCC(Cc2ccccc2)CC1
H -0.3497 -2.8067 -0.2588
C -2.6767 1.8030 0.9361
C -1.6739 0.8684 1.5946
H -0.6683 3.1187 -1.3839
H 4.2695 -1.3064 -1.1483
H -1.7632 1.7362 -1.5536
H 0.5746 1.9616 0.4065
H 0.9332 -0.0426 1.8971
C -0.7282 0.2578 0.5669
H -1.0968 1.4273 2.3356
H -2.2180 0.0841 2.1245
H 1.0235 -3.9846 -1.9330
H -0.2166 -1.3705 1.8680
C 0.6616 -2.4730 -0.4567
Cl -3.1140 3.9379 -0.4820
H 3.3406 -3.2380 -2.3871
C 1.4344 -3.1384 -1.4006
C 0.3074 -0.6484 1.2367
H 0.5326 0.9630 -1.0454
H -3.3145 1.2451 0.2366
C 2.7370 -2.7202 -1.6556
C 1.1724 -1.3817 0.2485
N -1.9410 2.8592 0.2355
H -3.3169 2.2764 1.6775
H 2.8905 -0.1311 0.5266
C 2.4788 -0.9738 -0.0146
H -1.3228 -0.3561 -0.1208
C -1.1317 2.2934 -0.8479
C -0.0812 1.3753 -0.2432
C 3.2576 -1.6361 -0.9592

Rotational constants (GHz): 1.662, 0.244, 0.234

FC(F)(F)C1CCNCC1, C6H10F3N:

20
FC(F)(F)C1CCNCC1
F -1.3531 2.6123 -1.1223
C -0.8243 2.1412 0.0164
C -0.0651 0.8588 -0.2098
H 0.6110 -1.3546 -1.7233
C -0.1863 -1.5114 -0.9793
H -1.3577 0.1121 -1.7742
H 1.7148 -1.3340 1.7602
H 2.1307 -0.7808 0.1319
N 0.3444 -1.9272 0.3115
C 1.2958 -0.9541 0.8296
F -1.8356 1.9882 0.8821
H -0.1914 0.2060 1.8365
H 0.7208 1.1097 -0.9283
H 0.7845 -2.8329 0.2298
C 0.5810 0.3637 1.0826
H -0.8424 -2.2942 -1.3570
H 1.2830 1.1051 1.4628
C -0.9669 -0.2172 -0.8119
F -0.0336 3.1071 0.5065
H -1.8098 -0.3977 -0.1438

Rotational constants (GHz): 2.561, 0.881, 0.768

FC(F)(F)N1CCC(Cc2ccccc2)CC1, C13H16F3N:

33
FC(F)(F)N1CCC(Cc2ccccc2)CC1
H -2.7127 -1.7402 -0.7176
C -2.2916 -2.0664 0.2250
H 0.7475 2.2179 0.9367
C -0.3835 -2.4999 1.6093
C 1.5769 3.8603 -1.1048
H 2.8667 1.8547 -2.0292
H 1.1727 -0.2911 0.5396
H -0.5569 2.9984 0.0309
C -0.9076 -2.0713 0.3883
H 0.8166 -2.3117 -0.8475
H -0.5412 -1.5348 -1.6463
N 1.1184 2.5400 -1.1224
C 1.6114 0.1845 -1.4965
H -1.0353 0.9145 -1.1685
C -3.1346 -2.4770 1.2536
C -0.4319 0.8679 -0.2575
C -1.2200 -2.9104 2.6399
C -2.6007 -2.8989 2.4651
F 2.3574 4.1647 -0.0373
H 2.4199 -0.5459 -1.5662
H -4.2055 -2.4696 1.1065
H -1.1021 0.6361 0.5713
H 2.7821 1.5312 -0.2914
H 1.0992 0.2051 -2.4619
C 2.2016 1.5563 -1.2234
H -3.2520 -3.2206 3.2651
C 0.2048 2.2254 -0.0181
H 0.6901 -2.5150 1.7524
H -0.7959 -3.2430 3.5770
F 2.3128 4.1269 -2.1851
C 0.0087 -1.5899 -0.7032
C 0.6245 -0.2205 -0.4081
F 0.5603 4.7223 -1.0758

Rotational constants (GHz): 1.260, 0.183, 0.176

FC(F)(F)N1CCC(Cl)CC1, C6H9ClF3N:

20
FC(F)(F)N1CCC(Cl)CC1
F -1.0049 2.9980 -0.2003
H 0.2671 -2.3581 -1.2687
H -1.5057 -0.9552 -0.2774
H 2.1380 0.4596 0.4194
F -1.7491 1.8598 -1.8765
H 1.2376 -0.9202 -1.6078
C 0.5128 -1.3572 -0.9174
C -0.7350 -0.4923 -0.9031
H -1.1257 -0.3921 -1.9116
C 1.1674 -1.4279 0.4516
C 1.3760 -0.0366 1.0245
F -2.5409 1.5244 0.0926
C -1.4013 1.7864 -0.5913
H 0.3092 1.8012 1.3172
Cl 0.1402 -2.4004 1.5702
H 2.1079 -1.9694 0.4027
N -0.3868 0.8423 -0.4005
H -0.6512 0.3513 1.6461
H 1.7420 -0.1026 2.0477
C 0.1025 0.7890 0.9826

Rotational constants (GHz): 1.966, 0.542, 0.527